Conformers (calculated, gas phase, atoms numbered as in the SMILES, hydrogens last, from a machine-learned potential, ±0.1 kcal/mol):

O/N=C/CS[C@@]12CC[C@H](Cl)N[C@@H]1SCNc1ncnnc12:

conformer: shape | relative energy (kcal/mol)
- 1: H22-O1-N2-C3 -179°; N2-C3-C4-S5 127°; C3-C4-S5-C6 -92°; C4-S5-C6-C7 48°; S5 on C6 equatorial; C21 on C6 axial; Cl10 on C9 equatorial; S13 on C12 equatorial | 0.00
- 2: H22-O1-N2-C3 180°; N2-C3-C4-S5 111°; C3-C4-S5-C6 156°; C4-S5-C6-C7 48°; S5 on C6 equatorial; C21 on C6 axial; Cl10 on C9 equatorial; S13 on C12 equatorial | 0.10
- 3: H22-O1-N2-C3 177°; N2-C3-C4-S5 -119°; C3-C4-S5-C6 66°; C4-S5-C6-C7 -81°; S5 on C6 equatorial; C21 on C6 axial; Cl10 on C9 equatorial; S13 on C12 equatorial | 1.52
- 4: H22-O1-N2-C3 179°; N2-C3-C4-S5 2°; C3-C4-S5-C6 -94°; C4-S5-C6-C7 50°; S5 on C6 equatorial; C21 on C6 axial; Cl10 on C9 equatorial; S13 on C12 equatorial | 1.92
- 5: H22-O1-N2-C3 179°; N2-C3-C4-S5 112°; C3-C4-S5-C6 97°; C4-S5-C6-C7 146°; S5 on C6 equatorial; C21 on C6 axial; Cl10 on C9 equatorial; S13 on C12 equatorial | 3.72

O/N=C/CSCC#Cc1n[nH]nc1C(F)(F)F:

- 1: H18-O1-N2-C3 -178°; N2-C3-C4-S5 108°; C3-C4-S5-C6 -69°; C4-S5-C6-C7 -64°; N12-C13-C14-F15 -6° | 0.00
- 2: H18-O1-N2-C3 177°; N2-C3-C4-S5 117°; C3-C4-S5-C6 -64°; C4-S5-C6-C7 75°; N12-C13-C14-F15 41° | 0.18
- 3: H18-O1-N2-C3 -179°; N2-C3-C4-S5 108°; C3-C4-S5-C6 -69°; C4-S5-C6-C7 -64°; N12-C13-C14-F15 4° | 0.51
- 4: H18-O1-N2-C3 -179°; N2-C3-C4-S5 114°; C3-C4-S5-C6 -62°; C4-S5-C6-C7 79°; N12-C13-C14-F15 68° | 0.95
- 5: H18-O1-N2-C3 -179°; N2-C3-C4-S5 114°; C3-C4-S5-C6 -61°; C4-S5-C6-C7 78°; N12-C13-C14-F15 74° | 0.96

O/N=C/CSc1cncc(F)n1:

- 1: H13-O1-N2-C3 180°; N2-C3-C4-S5 -114°; C3-C4-S5-C6 -78°; C4-S5-C6-C7 -180° | 0.00
- 2: H13-O1-N2-C3 179°; N2-C3-C4-S5 122°; C3-C4-S5-C6 -75°; C4-S5-C6-C7 160° | 1.04
- 3: H13-O1-N2-C3 -179°; N2-C3-C4-S5 -120°; C3-C4-S5-C6 73°; C4-S5-C6-C7 -157° | 1.05

18
O/N=C/CSc1cncc(F)n1 conformer 1, 0.00 kcal/mol
O 2.3059 -0.6339 -3.3640
N 0.9822 -1.0148 -3.1201
C 0.6803 -0.8268 -1.8977
C -0.6985 -1.1667 -1.4535
S -1.6350 0.2969 -0.9396
C -0.9607 0.5813 0.6525
C -1.4422 1.6636 1.4014
N -0.9798 1.9304 2.6155
C -0.0331 1.1258 3.1031
C 0.4213 0.0653 2.3373
F 1.3645 -0.7322 2.8268
N -0.0137 -0.2239 1.1343
H 2.4091 -0.8221 -4.2991
H 1.3958 -0.4221 -1.1892
H -1.2614 -1.5921 -2.2812
H -0.6860 -1.8627 -0.6180
H -2.2104 2.3122 1.0034
H 0.3619 1.3215 4.0882

18
O/N=C/CSc1cncc(F)n1 conformer 2, 1.04 kcal/mol
O -0.1844 1.3189 -3.2659
N -0.9106 0.6592 -2.2683
C -1.2274 1.4680 -1.3374
C -2.0029 0.9547 -0.1753
S -1.1209 1.2285 1.3846
C 0.1262 -0.0050 1.2758
C 1.2699 0.1222 2.0694
N 2.2237 -0.8042 2.0706
C 2.0557 -1.8529 1.2670
C 0.9140 -1.9408 0.4826
F 0.7605 -2.9904 -0.3174
N -0.0500 -1.0563 0.4753
H -0.0028 0.6131 -3.8903
H -0.9258 2.5118 -1.3718
H -2.9333 1.5081 -0.0516
H -2.2187 -0.1033 -0.2924
H 1.4090 0.9856 2.7053
H 2.8177 -2.6171 1.2397

18
O/N=C/CSc1cncc(F)n1 conformer 3, 1.05 kcal/mol
O -1.9416 -2.2662 -1.7965
N -1.8692 -0.9384 -1.3610
C -2.1542 -0.8578 -0.1226
C -2.1203 0.4769 0.5350
S -0.9299 0.5057 1.9030
C 0.5848 0.5251 1.0103
C 1.7477 0.0790 1.6431
N 2.9307 0.1181 1.0360
C 2.9596 0.5815 -0.2116
C 1.7825 1.0030 -0.8156
F 1.8254 1.4569 -2.0636
N 0.6098 0.9965 -0.2368
H -1.7004 -2.1931 -2.7226
H -2.3944 -1.7441 0.4589
H -1.8739 1.2551 -0.1815
H -3.0738 0.7033 1.0111
H 1.7135 -0.3164 2.6488
H 3.9037 0.6149 -0.7345

O/N=C/Cc1ccc2c[nH]cc2c1:

- 1: H14-O1-N2-C3 179°; N2-C3-C4-C5 117°; C3-C4-C5-C6 -65° | 0.00
- 2: H14-O1-N2-C3 -180°; N2-C3-C4-C5 118°; C3-C4-C5-C6 115° | 0.83
- 3: H14-O1-N2-C3 180°; N2-C3-C4-C5 121°; C3-C4-C5-C6 101° | 0.85
- 4: H14-O1-N2-C3 180°; N2-C3-C4-C5 -5°; C3-C4-C5-C6 -72° | 2.02

O/N=C/Cc1cccc(O)c1:

- 1: H12-O1-N2-C3 -179°; N2-C3-C4-C5 114°; C3-C4-C5-C6 123°; C8-C9-O10-H19 180° | 0.00
- 2: H12-O1-N2-C3 -179°; N2-C3-C4-C5 118°; C3-C4-C5-C6 -60°; C8-C9-O10-H19 -1° | 0.24
- 3: H12-O1-N2-C3 180°; N2-C3-C4-C5 117°; C3-C4-C5-C6 -71°; C8-C9-O10-H19 -1° | 0.31
- 4: H12-O1-N2-C3 -180°; N2-C3-C4-C5 116°; C3-C4-C5-C6 121°; C8-C9-O10-H19 0° | 0.32
- 5: H12-O1-N2-C3 -179°; N2-C3-C4-C5 117°; C3-C4-C5-C6 -58°; C8-C9-O10-H19 180° | 0.42

O/N=C\Cc1cccc(O)c1:

- 1: H12-O1-N2-C3 176°; N2-C3-C4-C5 100°; C3-C4-C5-C6 114°; C8-C9-O10-H19 -180° | 0.00
- 2: H12-O1-N2-C3 -178°; N2-C3-C4-C5 -102°; C3-C4-C5-C6 68°; C8-C9-O10-H19 0° | 0.36
- 3: H12-O1-N2-C3 178°; N2-C3-C4-C5 101°; C3-C4-C5-C6 113°; C8-C9-O10-H19 0° | 0.41
- 4: H12-O1-N2-C3 -178°; N2-C3-C4-C5 136°; C3-C4-C5-C6 106°; C8-C9-O10-H19 0° | 0.61